## Computed proton affinities (gas phase, 298.15 K, ±2 kJ/mol)

### Brc1nnc[nH]1

ion formed	atom	proton affinity (kJ/mol)
Brc1[nH]cn[nH+]1	N	899.9
Brc1n[nH+]c[nH]1	N	898.0

### CC#CCC(=O)CCO

ion formed	atom	proton affinity (kJ/mol)
CC#CCC(=[OH+])CCO	O	863.4

### CC(=Nc1ccc(CN)cc1)NC(=O)C1(F)NC1F

ion formed	atom	proton affinity (kJ/mol)
CC(NC(=O)C1(F)NC1F)=[NH+]c1ccc(CN)cc1	N	976.0
CC(=Nc1ccc(C[NH3+])cc1)NC(=O)C1(F)NC1F	N	927.9